## Bonds broken and formed (calculated, isolated molecules, 298.15 K, bond dissociation enthalpies in kcal/mol, ±0.5 kcal/mol)

CNC(=O)NCOC + CCl → COC + CNC(=O)NCCl: ΔH 4.7 kcal/mol
  broken: O-C in CNC(=O)NCOC 83.9, C-Cl in CCl 83.6
  formed: O-C in COC 83.5, C-Cl in CNC(=O)NCCl 79.3